# Computed tautomers (gas phase, 298.15 K, ±3 kJ/mol)

tautomer A: tautomer B; ΔH (A to B) (kJ/mol); ΔG (A to B) (kJ/mol)
CC(=O)OCc1cccc(C#N)c1: C=C(O)OCc1cccc(C#N)c1; 111.9; 112.6
COc1ccc(CC(=N)c2ccco2)cc1: COc1ccc(C=C(N)c2ccco2)cc1; 1.6; 1.4